## Enthalpies of isomers, computed (gas phase, 298.15 K, ±0.2 kcal/mol)

### C8H13N

| isomer | ΔH relative to the lowest isomer listed (kcal/mol) |
| --- | --- |
| C#C[C@@H]1CC[C@H](CN)C1 | 0.0 |
| C#C[C@@H]1CC[C@@H](CN)C1 | 0.2 |

### C8H13NO2

| isomer | ΔH relative to the lowest isomer listed (kcal/mol) |
| --- | --- |
| C=C(C)/C=N/OC(=O)CCC | 0.0 |
| C=C(C)/C=N\OC(=O)CCC | 4.0 |

### C11H17P

| isomer | ΔH relative to the lowest isomer listed (kcal/mol) |
| --- | --- |
| C=C(C)/C=C/C=C/C=C/P(C)C | 0.0 |
| C=C(C)/C=C/C=C/C=C\P(C)C | 0.8 |
| C=C(C)/C=C/C=C\C=C\P(C)C | 1.4 |
| C=C(C)/C=C/C=C\C=C/P(C)C | 2.9 |